**Computed bond dissociation enthalpies of CSN1CCC(Cl)CC1 (gas phase, 298.15 K, ±0.5 kcal/mol)**

bond  radicals formed                           bond dissociation enthalpy (kcal/mol)
C-H   CSN1C[CH]C(Cl)CC1 + hydrogen atom ([H])   99.4
C-H   CSN1CC[C](Cl)CC1 + hydrogen atom ([H])    96.8
C-H   [CH2]SN1CCC(Cl)CC1 + hydrogen atom ([H])  94.2
C-H   CSN1[CH]CC(Cl)CC1 + hydrogen atom ([H])   93.0
C-Cl  CSN1CC[CH]CC1 + chlorine atom ([Cl])      86.0
N-S   C[S] + ClC1CC[N]CC1                       62.4
C-S   methyl radical ([CH3]) + [S]N1CCC(Cl)CC1  57.9